Electron affinities of radicals, calculated (gas phase, 298.15 K, machine-learned potential, ±2 kJ/mol)

| radical | anion | electron affinity (kJ/mol) |
| --- | --- | --- |
| CN(C)C1CCC[N]1 | CN(C)C1CCC[N-]1 | 90.6 |
| c1ccc2c(c1)[N]CN2 | c1ccc2c(c1)[N-]CN2 | 117.0 |
| NC=CCO[O] | NC=CCO[O-] | 156.8 |
| [NH]C=CCOO | [NH-]C=CCOO | 180.5 |
| C[C](CCO)S(C)(=O)=O | C[C-](CCO)S(C)(=O)=O | 192.3 |
| COCC(C)[O] | COCC(C)[O-] | 196.3 |
| [O]CCC1CCCOC1 | [O-]CCC1CCCOC1 | 196.5 |
| CC[CH]C(=O)B(O)O | CC[CH-]C(=O)B(O)O | 208.5 |
| [CH2]S(=O)(=O)C(C)CCO | [CH2-]S(=O)(=O)C(C)CCO | 245.0 |
| CC(CC[O])S(C)(=O)=O | CC(CC[O-])S(C)(=O)=O | 255.7 |
| CCOC(=O)[N]CSC | CCOC(=O)[N-]CSC | 282.8 |
| CCCC(=O)B([O])O | CCCC(=O)B([O-])O | 301.4 |